Conformers (calculated, gas phase, atoms numbered as in the SMILES, hydrogens last, from a machine-learned potential, ±0.1 kcal/mol):

C[C@]12CCO[C@H]1[C@@](B(O)O)([Si](C)(C)C)CO2

conformer: shape | energy above the lowest (kcal/mol)
1: C6-C7-B8-O9 86°; C7-B8-O9-H25 -177°; C7-B8-O10-H26 9°; C6-C7-Si11-C12 77°; hydrogen bond O10-H···O16 2.13 Å | 0.00
2: C6-C7-B8-O9 -143°; C7-B8-O9-H25 -178°; C7-B8-O10-H26 177°; C6-C7-Si11-C12 -43° | 3.00
3: C6-C7-B8-O9 -140°; C7-B8-O9-H25 -176°; C7-B8-O10-H26 177°; C6-C7-Si11-C12 -159° | 3.11

[N-]=[N+]=NCC(=O)OCF

1: N2-N3-C4-C5 -63°; N3-C4-C5-O6 15°; C4-C5-O7-C8 -174°; C5-O7-C8-F9 84° | 0.00
2: N2-N3-C4-C5 -62°; N3-C4-C5-O6 9°; C4-C5-O7-C8 179°; C5-O7-C8-F9 -84° | 0.16
3: N2-N3-C4-C5 -77°; N3-C4-C5-O6 -146°; C4-C5-O7-C8 176°; C5-O7-C8-F9 -83° | 0.84
4: N2-N3-C4-C5 63°; N3-C4-C5-O6 -13°; C4-C5-O7-C8 178°; C5-O7-C8-F9 -175° | 1.66

C=C[C@H](C[C@@H](C=C)c1ccccc1)C(N)=O

1: C1-C2-C3-C4 -116°; C2-C3-C4-C5 178°; C3-C4-C5-C6 180°; C4-C5-C6-C7 -112°; C4-C5-C8-C9 -56° | 0.00
2: C1-C2-C3-C4 -117°; C2-C3-C4-C5 178°; C3-C4-C5-C6 -180°; C4-C5-C6-C7 1°; C4-C5-C8-C9 106° | 0.03
3: C1-C2-C3-C4 -124°; C2-C3-C4-C5 66°; C3-C4-C5-C6 64°; C4-C5-C6-C7 -118°; C4-C5-C8-C9 -55° | 0.59
4: C1-C2-C3-C4 9°; C2-C3-C4-C5 170°; C3-C4-C5-C6 173°; C4-C5-C6-C7 -115°; C4-C5-C8-C9 -66° | 1.06
5: C1-C2-C3-C4 -118°; C2-C3-C4-C5 66°; C3-C4-C5-C6 66°; C4-C5-C6-C7 -116°; C4-C5-C8-C9 -58° | 1.43

COc1ccc(CSSCC2CCC2)cc1

1: C1-O2-C3-C4 -176°; C5-C6-C7-S8 74°; C6-C7-S8-S9 58°; C7-S8-S9-C10 -90°; S8-S9-C10-C11 -180° | 0.00
2: C1-O2-C3-C4 1°; C5-C6-C7-S8 -71°; C6-C7-S8-S9 -60°; C7-S8-S9-C10 87°; S8-S9-C10-C11 61° | 0.21
3: C1-O2-C3-C4 0°; C5-C6-C7-S8 -69°; C6-C7-S8-S9 -67°; C7-S8-S9-C10 102°; S8-S9-C10-C11 -90° | 0.40
4: C1-O2-C3-C4 179°; C5-C6-C7-S8 -76°; C6-C7-S8-S9 -58°; C7-S8-S9-C10 89°; S8-S9-C10-C11 -172° | 0.70
5: C1-O2-C3-C4 -1°; C5-C6-C7-S8 74°; C6-C7-S8-S9 58°; C7-S8-S9-C10 -88°; S8-S9-C10-C11 -63° | 0.90

O=C(Nc1ccccc1)c1ccc(C(F)F)cc1

1: O1-C2-N3-C4 -1°; C2-N3-C4-C5 173°; O1-C2-C10-C11 153°; C12-C13-C14-F15 -56° | 0.00
2: O1-C2-N3-C4 0°; C2-N3-C4-C5 -169°; O1-C2-C10-C11 28°; C12-C13-C14-F15 37° | 0.04
3: O1-C2-N3-C4 160°; C2-N3-C4-C5 -37°; O1-C2-C10-C11 -36°; C12-C13-C14-F15 -145° | 2.86
4: O1-C2-N3-C4 -158°; C2-N3-C4-C5 -145°; O1-C2-C10-C11 -142°; C12-C13-C14-F15 19° | 3.08

CCSSCCCO

1: C1-C2-S3-S4 -177°; C2-S3-S4-C5 -97°; S3-S4-C5-C6 68°; S4-C5-C6-C7 64°; C5-C6-C7-O8 -77° | 0.00
2: C1-C2-S3-S4 179°; C2-S3-S4-C5 84°; S3-S4-C5-C6 65°; S4-C5-C6-C7 64°; C5-C6-C7-O8 60° | 0.00
3: C1-C2-S3-S4 66°; C2-S3-S4-C5 -97°; S3-S4-C5-C6 -63°; S4-C5-C6-C7 -62°; C5-C6-C7-O8 80° | 0.21
4: C1-C2-S3-S4 64°; C2-S3-S4-C5 -95°; S3-S4-C5-C6 -67°; S4-C5-C6-C7 -179°; C5-C6-C7-O8 60° | 0.30
5: C1-C2-S3-S4 61°; C2-S3-S4-C5 93°; S3-S4-C5-C6 -60°; S4-C5-C6-C7 -62°; C5-C6-C7-O8 176° | 0.40